Distorted molecules: computed positions (Å), displacements from the relaxed shape (Å), forces (meV/Å, ±9) and work on the way back, half of force times distance (meV); atoms in the order of the SMILES, hydrogens last

**C=C[C@H](S/C=C\CC(=O)O)c1ccc(OC)cc1**

34
positions, displacements, forces, work
C -2.831 -0.494 -2.189 0.006 -0.015 0.002 -1108 1342 902 12
C -2.238 0.142 -1.150 -0.007 0.025 0.014 1117 -2069 -1628 41
C -0.759 -0.126 -0.794 0.045 0.004 -0.003 -2671 -1798 269 64
S -0.698 -0.952 0.903 -0.004 -0.002 0.053 213 508 -928 26
C -1.534 -2.409 0.508 0.048 0.014 -0.027 -626 -1084 772 33
C -1.439 -3.512 1.284 0.011 0.019 0.012 13 131 -261 0
C -0.513 -3.638 2.462 -0.011 0.017 0.043 -134 -279 -1041 24
C -0.181 -5.088 2.753 -0.012 -0.004 0.004 217 248 457 1
O -0.630 -6.080 2.261 0.025 -0.017 0.013 -703 -246 -713 11
O 0.753 -5.171 3.701 -0.011 -0.018 -0.021 872 -586 960 10
C -0.043 1.096 -0.692 -0.043 -0.045 0.008 3736 2915 -1212 151
C -0.343 2.119 0.200 -0.005 -0.028 -0.012 -42 1342 928 24
C 0.411 3.321 0.301 0.019 0.003 0.022 -122 -1384 -1410 19
C 1.500 3.526 -0.601 0.015 0.013 -0.031 -2492 -1451 1982 59
O 2.086 4.682 -0.432 -0.051 -0.014 -0.004 2166 2004 -667 68
C 3.233 4.949 -1.274 0.001 0.019 0.017 -388 -2022 53 19
C 1.837 2.505 -1.469 0.000 -0.018 0.011 1325 759 -1181 13
C 1.111 1.351 -1.543 0.021 0.006 -0.010 -2221 -1324 1302 34
H -3.888 -0.242 -2.443 -0.019 0.026 -0.012 981 -326 245 15
H -2.350 -1.212 -2.815 -0.039 -0.028 0.006 410 -275 -196 5
H -2.794 0.812 -0.558 -0.020 -0.007 -0.016 -370 792 665 4
H -0.335 -0.813 -1.544 0.008 -0.016 -0.024 -67 219 396 7
H -2.304 -2.371 -0.261 -0.004 0.004 0.013 306 88 -12 1
H -2.058 -4.381 1.080 0.006 0.010 0.037 41 199 -105 1
H 0.420 -3.114 2.245 -0.009 0.003 0.022 62 17 156 -1
H -0.948 -3.160 3.331 -0.039 0.046 0.001 19 -77 413 2
H 0.929 -6.127 3.884 0.019 -0.034 -0.004 -331 1037 -377 20
H -1.194 2.038 0.887 -0.019 0.032 0.003 313 -176 -297 6
H 0.119 4.108 0.987 -0.019 0.011 0.004 138 -163 -88 2
H 4.028 4.177 -1.105 0.010 -0.011 0.039 -660 634 -59 8
H 3.603 5.901 -1.014 -0.008 -0.012 0.019 206 1000 257 4
H 2.921 4.893 -2.321 0.002 -0.031 0.015 139 211 105 2
H 2.676 2.642 -2.168 0.000 -0.004 -0.022 -440 -146 430 4
H 1.391 0.578 -2.242 0.021 0.000 0.001 98 -44 -117 -1

Sum of the work: 689 meV. Energy above the relaxed shape: 687 meV

**SC=C=CCc1ccccc1**

21
positions, displacements, forces, work
S -2.708 -2.104 2.661 0.011 -0.055 -0.071 -1381 1099 -1152 -3
C -3.392 -0.710 1.451 -0.083 0.107 -0.158 4244 -4479 4868 800
C -2.590 0.053 0.933 -0.030 0.007 -0.042 3843 4381 -2723 -15
C -1.753 0.844 0.288 0.006 -0.021 -0.056 -1012 2972 745 55
C -1.185 0.487 -1.044 -0.072 -0.057 -0.062 4162 4063 1746 320
C 0.380 0.367 -0.602 0.008 0.038 0.217 816 1065 -4997 519
C 1.434 1.306 -1.199 0.146 0.005 0.013 -12853 1893 -409 936
C 2.653 1.144 -1.107 -0.001 0.038 -0.083 10292 -2355 2822 167
C 3.106 -0.055 -0.415 -0.010 0.010 0.023 -1236 525 -1066 3
C 2.083 -1.025 -0.099 -0.124 0.017 -0.057 14203 -1237 1816 943
C 0.880 -0.883 -0.283 0.034 -0.040 -0.053 -7320 6007 -1580 203
H -1.528 -1.534 2.679 -0.092 0.140 -0.008 725 230 93 18
H -4.306 -0.853 1.278 0.079 -0.020 -0.210 -7145 -852 -1136 154
H -1.516 1.988 0.674 -0.014 0.172 -0.125 -571 -3238 -781 226
H -1.134 1.406 -1.727 0.154 0.042 -0.047 -692 -1433 765 101
H -1.613 -0.350 -1.471 -0.035 0.001 -0.075 -514 -1722 -892 -42
H 1.050 2.232 -1.734 0.117 0.019 -0.059 178 -1154 874 26
H 3.374 1.961 -1.309 0.020 0.092 0.027 -411 -861 -381 49
H 4.190 -0.206 -0.283 0.014 0.011 0.009 -893 -223 192 7
H 2.539 -1.911 0.347 -0.021 0.048 -0.063 -490 -158 -198 -8
H 0.200 -1.526 -0.069 0.061 0.077 -0.150 -3946 -4524 1396 399

Sum of the work: 4859 meV. Energy above the relaxed shape: 4718 meV